Bond strengths, calculated (isolated molecules, 298.15 K, some bonds left out, ±0.5 kcal/mol):

CC(=O)OC(O)C(=O)OC[N+](=O)[O-]:

| bond | radicals formed | bond dissociation enthalpy (kcal/mol) |
| --- | --- | --- |
| C-C | [CH3] + O=[C]OC(O)C(=O)OC[N+](=O)[O-] | 95.7 |
| C-O | C[C]=O + [O]C(O)C(=O)OC[N+](=O)[O-] | 99.7 |
| C-O | CC([O])=O + O=C([CH]O)OC[N+](=O)[O-] | 75.3 |
| C-O | CC(=O)O[CH]C(=O)OC[N+](=O)[O-] + [OH] | 91.2 |
| C-C | CC(=O)O[CH]O + O=[C]OC[N+](=O)[O-] | 90.2 |
| C-O | CC(=O)OC(O)[C]=O + [O]C[N+](=O)[O-] | 98.3 |
| C-O | CC(=O)OC(O)C([O])=O + [CH2][N+](=O)[O-] | 87.9 |
| C-H | [CH2]C(=O)OC(O)C(=O)OC[N+](=O)[O-] + [H] | 98.2 |
| C-H | CC(=O)O[C](O)C(=O)OC[N+](=O)[O-] + [H] | 89.6 |
| O-H | CC(=O)OC([O])C(=O)OC[N+](=O)[O-] + [H] | 109.4 |
| C-H | CC(=O)OC(O)C(=O)O[CH][N+](=O)[O-] + [H] | 100.3 |

C=CC(OC=CBr)C(C)(C)C:

| bond | radicals formed | bond dissociation enthalpy (kcal/mol) |
| --- | --- | --- |
| C-C | [CH]=C + CC(C)(C)[CH]OC=CBr | 98.3 |
| C-O | C=C[CH]C(C)(C)C + [O]C=CBr | 48.8 |
| C-O | C=CC([O])C(C)(C)C + [CH]=CBr | 99.5 |
| C-Br | [CH]=COC(C=C)C(C)(C)C + [Br] | 80.8 |
| C-C | C=C[CH]OC=CBr + C[C](C)C | 72.7 |
| C-C | C=CC(OC=CBr)[C](C)C + [CH3] | 87.8 |
| C-H | [CH]=CC(OC=CBr)C(C)(C)C + [H] | 111.1 |
| C-H | C=[C]C(OC=CBr)C(C)(C)C + [H] | 108.2 |
| C-H | C=C[C](OC=CBr)C(C)(C)C + [H] | 84.2 |
| C-H | C=CC(O[C]=CBr)C(C)(C)C + [H] | 106.8 |
| C-H | C=CC(OC=[C]Br)C(C)(C)C + [H] | 110.8 |
| C-H | [CH2]C(C)(C)C(C=C)OC=CBr + [H] | 102.6 |

CC(=O)CC=CC(=O)CC1CC1:

| bond | radicals formed | bond dissociation enthalpy (kcal/mol) |
| --- | --- | --- |
| C-C | [CH3] + O=[C]CC=CC(=O)CC1CC1 | 85.1 |
| C-C | C[C]=O + [CH2]C=CC(=O)CC1CC1 | 65.9 |
| C-C | [CH2]C(C)=O + [CH]=CC(=O)CC1CC1 | 95.2 |
| C-C | [CH]=CCC(C)=O + O=[C]CC1CC1 | 96.4 |
| C-C | CC(=O)CC=C[C]=O + [CH2]C1CC1 | 80.7 |
| C-C | [CH2]C(=O)C=CCC(C)=O + [CH]1CC1 | 92.9 |
| C-H | [CH2]C(=O)CC=CC(=O)CC1CC1 + [H] | 96.5 |
| C-H | CC(=O)[CH]C=CC(=O)CC1CC1 + [H] | 79.7 |
| C-H | CC(=O)C[C]=CC(=O)CC1CC1 + [H] | 107.8 |
| C-H | CC(=O)CC=[C]C(=O)CC1CC1 + [H] | 110.0 |
| C-H | CC(=O)CC=CC(=O)[CH]C1CC1 + [H] | 88.0 |
| C-H | CC(=O)CC=CC(=O)C[C]1CC1 + [H] | 106.7 |
| C-H | CC(=O)CC=CC(=O)CC1[CH]C1 + [H] | 108.8 |

Cc1cn(C(C)C)nn1:

| bond | radicals formed | bond dissociation enthalpy (kcal/mol) |
| --- | --- | --- |
| C-C | [CH3] + CC(C)n1c[c]nn1 | 111.0 |
| C-C | C[CH]n1cc(C)nn1 + [CH3] | 83.9 |
| C-H | [CH2]c1cn(C(C)C)nn1 + [H] | 92.2 |
| C-H | Cc1[c]n(C(C)C)nn1 + [H] | 120.3 |
| C-H | C[C](C)n1cc(C)nn1 + [H] | 92.2 |
| C-H | [CH2]C(C)n1cc(C)nn1 + [H] | 102.4 |